# Calculated enthalpies of homolysis (isolated molecules, 298.15 K, ±1.9 kJ/mol)

## PC=Cc1cccs1

bond	radicals formed	enthalpy of homolysis (kJ/mol)
C-C	[CH]=CP + [c]1cccs1	506.2
C-H	PC=Cc1cc[c]s1 + hydrogen atom, [H]	492.0
C-H	PC=Cc1[c]ccs1 + hydrogen atom, [H]	484.1
C-H	PC=Cc1c[c]cs1 + hydrogen atom, [H]	483.4
C-H	P[C]=Cc1cccs1 + hydrogen atom, [H]	438.5
C-H	PC=[C]c1cccs1 + hydrogen atom, [H]	422.8
C-P	[PH2] + [CH]=Cc1cccs1	345.4
P-H	[PH]C=Cc1cccs1 + hydrogen atom, [H]	305.7

## PC=Cc1ccncc1

bond	radicals formed	enthalpy of homolysis (kJ/mol)
C-C	[CH]=CP + [c]1ccncc1	478.4
C-H	PC=Cc1[c]cncc1 + hydrogen atom, [H]	474.7
C-H	PC=Cc1c[c]ncc1 + hydrogen atom, [H]	449.3
C-H	P[C]=Cc1ccncc1 + hydrogen atom, [H]	434.9
C-H	PC=[C]c1ccncc1 + hydrogen atom, [H]	429.4
C-P	[PH2] + [CH]=Cc1ccncc1	342.6
P-H	[PH]C=Cc1ccncc1 + hydrogen atom, [H]	311.1

## C=CCC=CS

bond	radicals formed	enthalpy of homolysis (kJ/mol)
C-H	[CH]=CCC=CS + hydrogen atom, [H]	467.6
C-H	C=CC[C]=CS + hydrogen atom, [H]	451.8
C-H	C=[C]CC=CS + hydrogen atom, [H]	450.7
C-H	C=CCC=[C]S + hydrogen atom, [H]	439.7
C-S	[CH]=CCC=C + sulfanyl radical, [SH]	364.0
C-C	allyl radical, [CH2]C=C + [CH]=CS	361.8
C-C	vinyl radical, [CH]=C + [CH2]C=CS	348.4
S-H	C=CCC=C[S] + hydrogen atom, [H]	334.4
C-H	C=C[CH]C=CS + hydrogen atom, [H]	309.3

## CC#CC=CS

bond	radicals formed	enthalpy of homolysis (kJ/mol)
C-C	[C]#CC + [CH]=CS	587.5
C-C	methyl radical, [CH3] + [C]#CC=CS	494.6
C-H	CC#CC=[C]S + hydrogen atom, [H]	454.0
C-H	CC#C[C]=CS + hydrogen atom, [H]	428.8
C-S	[CH]=CC#CC + sulfanyl radical, [SH]	381.6
C-H	[CH2]C#CC=CS + hydrogen atom, [H]	363.1
S-H	CC#CC=C[S] + hydrogen atom, [H]	334.6

## C[Si](C)(C)C=CS

bond	radicals formed	enthalpy of homolysis (kJ/mol)
C-Si	C[Si](C)C + [CH]=CS	433.1
C-H	C[Si](C)(C)C=[C]S + hydrogen atom, [H]	430.5
C-H	C[Si](C)(C)[C]=CS + hydrogen atom, [H]	429.8
C-H	[CH2][Si](C)(C)C=CS + hydrogen atom, [H]	423.9
C-Si	methyl radical, [CH3] + C[Si](C)C=CS	382.1
C-S	[CH]=C[Si](C)(C)C + sulfanyl radical, [SH]	354.6
S-H	C[Si](C)(C)C=C[S] + hydrogen atom, [H]	343.9

## Cc1ccc(C=CS)cc1

bond	radicals formed	enthalpy of homolysis (kJ/mol)
C-C	Cc1cc[c]cc1 + [CH]=CS	488.5
C-H	Cc1[c]cc(C=CS)cc1 + hydrogen atom, [H]	470.5
C-H	Cc1c[c]c(C=CS)cc1 + hydrogen atom, [H]	461.8
C-H	Cc1ccc(C=[C]S)cc1 + hydrogen atom, [H]	434.6
C-C	methyl radical, [CH3] + SC=Cc1cc[c]cc1	433.4
C-H	Cc1ccc([C]=CS)cc1 + hydrogen atom, [H]	431.3
C-H	[CH2]c1ccc(C=CS)cc1 + hydrogen atom, [H]	366.8
C-S	[CH]=Cc1ccc(C)cc1 + sulfanyl radical, [SH]	362.0
S-H	Cc1ccc(C=C[S])cc1 + hydrogen atom, [H]	319.7

## FC(F)(F)c1ccc(C=CS)cc1

bond	radicals formed	enthalpy of homolysis (kJ/mol)
C-F	fluorine atom, [F] + F[C](F)c1ccc(C=CS)cc1	491.9
C-C	FC(F)(F)c1cc[c]cc1 + [CH]=CS	489.3
C-H	FC(F)(F)c1[c]cc(C=CS)cc1 + hydrogen atom, [H]	477.4
C-H	FC(F)(F)c1c[c]c(C=CS)cc1 + hydrogen atom, [H]	464.6
C-C	F[C](F)F + SC=Cc1cc[c]cc1	464.6
C-H	FC(F)(F)c1ccc(C=[C]S)cc1 + hydrogen atom, [H]	435.4
C-H	FC(F)(F)c1ccc([C]=CS)cc1 + hydrogen atom, [H]	434.2
C-S	[CH]=Cc1ccc(C(F)(F)F)cc1 + sulfanyl radical, [SH]	362.6
S-H	FC(F)(F)c1ccc(C=C[S])cc1 + hydrogen atom, [H]	326.6

## FC(F)C=CS

bond	radicals formed	enthalpy of homolysis (kJ/mol)
C-H	FC(F)[C]=CS + hydrogen atom, [H]	473.4
C-H	FC(F)C=[C]S + hydrogen atom, [H]	441.0
C-C	F[CH]F + [CH]=CS	439.5
C-F	fluorine atom, [F] + F[CH]C=CS	434.7
C-H	F[C](F)C=CS + hydrogen atom, [H]	374.8
C-S	[CH]=CC(F)F + sulfanyl radical, [SH]	365.4
S-H	FC(F)C=C[S] + hydrogen atom, [H]	348.7